# Computed proton affinities (isolated molecules, 298.15 K, from a machine-learned potential, ±2 kJ/mol)

## CC(=O)NCOC(=O)C(O)N(C)C

ion formed,atom,proton affinity (kJ/mol)
CC(=O)NCOC(=O)C(O)[NH+](C)C,N,973.4
CC(=[OH+])NCOC(=O)C(O)N(C)C,O,890.4

## CC(=O)NCOC(=O)C(O)O

ion formed,atom,proton affinity (kJ/mol)
CC(=[OH+])NCOC(=O)C(O)O,O,890.0

## CC(=O)NCOC(=O)C(O)S

ion formed,atom,proton affinity (kJ/mol)
CC(=[OH+])NCOC(=O)C(O)S,O,887.2
CC(=O)NCOC(=O)C(O)[SH2+],S,815.3

## CC(=O)NCOC(=O)C(O)S(C)(=O)=O

ion formed,atom,proton affinity (kJ/mol)
CC(=[OH+])NCOC(=O)C(O)S(C)(=O)=O,O,898.0

## CC(=O)NCOC(=O)C(O)[N+](=O)[O-]

ion formed,atom,proton affinity (kJ/mol)
CC(=[OH+])NCOC(=O)C(O)[N+](=O)[O-],O,857.8

## CC(=O)OC(O)C(=O)OCBr

ion formed,atom,proton affinity (kJ/mol)
CC(=[OH+])OC(O)C(=O)OCBr,O,827.9
CC(=O)OC(O)C(=[OH+])OCBr,O,825.8

## CC(=O)OC(O)C(=O)OCC#N

ion formed,atom,proton affinity (kJ/mol)
CC(=[OH+])OC(O)C(=O)OCC#N,O,811.4
CC(=O)OC(O)C(=[OH+])OCC#N,O,806.6
CC(=O)OC(O)C(=O)OCC#[NH+],N,779.3

## CC(=O)OC(O)C(=O)OCC(C)(C)C

ion formed,atom,proton affinity (kJ/mol)
CC(=O)OC(O)C(=[OH+])OCC(C)(C)C,O,858.2
CC(=[OH+])OC(O)C(=O)OCC(C)(C)C,O,842.4

## CC(=O)OC(O)C(=O)OCC(C)C

ion formed,atom,proton affinity (kJ/mol)
CC(=O)OC(O)C(=[OH+])OCC(C)C,O,857.4
CC(=[OH+])OC(O)C(=O)OCC(C)C,O,849.7

## CC(=O)OC(O)C(=O)OCC(N)=O

ion formed,atom,proton affinity (kJ/mol)
CC(=O)OC(O)C(=O)OCC(N)=[OH+],O,888.2
CC(=[OH+])OC(O)C(=O)OCC(N)=O,O,858.0

## CC(=O)OC(O)C(=O)OCC1CC1

ion formed,atom,proton affinity (kJ/mol)
CC(=[OH+])OC(O)C(=O)OCC1CC1,O,852.7
CC(=O)OC(O)C(=[OH+])OCC1CC1,O,851.8
CC(=O)[OH+]C(O)C(=O)OCC1CC1,O,766.2

## CC(=O)OC(O)C(=O)OCC=O

ion formed,atom,proton affinity (kJ/mol)
CC(=[OH+])OC(O)C(=O)OCC=O,O,844.9
CC(=O)OC(O)C(=O)OCC=[OH+],O,836.4
CC(=O)[OH+]C(O)C(=O)OCC=O,O,791.8
CC(=O)OC(O)C(=O)[OH+]CC=O,O,784.4